Calculated molecules in contact (gas phase, best geometry found, against the relaxed molecules far apart, ±0.1 kcal/mol)

| pair | binding energy (kcal/mol) | closest contact |
| --- | --- | --- |
| C[C@@H]1CCN1 with CCO (ethanol) | 8.8 | N···H 1.89 Å |
| F[C@@H](S)CBr with NC=O (formamide) | 9.8 | F···H 2.02 Å |
| C[C@@H](N)Cl with C#N (hydrogen cyanide) | 4.9 | N···H 2.15 Å |
| CN(C[SiH3])N=O with C=O (formaldehyde) | 4.5 | H···O 2.84 Å |
| COCC=C=O with S (hydrogen sulfide) | 3.8 | O···H 2.16 Å |
| CB(C)CF with c1ccsc1 (thiophene) | 4.9 | F···H 2.68 Å |
| O=C[C@@H](Br)C[SiH3] with Nc1ccccc1 (aniline) | 7.8 | H···N 2.58 Å |
| C1CNOC1 with CC#N (acetonitrile) | 8.1 | N···H 2.54 Å |
| c1cc[nH+]cc1 (pyridinium) with CSC (dimethyl sulfide) | 15.9 | H···S 2.16 Å |
| CC(=O)O (acetic acid) with [SiH4] | 2.6 | H···H 2.00 Å |
| [C-]#N (cyanide) with c1ccsc1 (thiophene) | 9.3 | N···H 2.06 Å |
| C/N=C(/N)CF with F (hydrogen fluoride) | 16.2 | N···H 1.58 Å |

23
C[C@@H]1CCN1 and CCO, binding energy 8.8 kcal/mol
C 0.704 -0.163 -1.930
C 0.308 -1.422 -1.202
C -1.187 -1.762 -1.043
C -0.834 -2.180 0.394
N 0.403 -1.358 0.285
H 0.502 -0.262 -2.997
H 1.768 0.042 -1.806
H 0.141 0.685 -1.543
H 0.852 -2.287 -1.596
H -1.609 -2.514 -1.703
H -1.795 -0.860 -1.056
H -0.629 -3.249 0.473
H -1.502 -1.868 1.193
H 1.234 -1.777 0.681
C 0.765 2.734 0.951
C -0.222 1.983 1.826
O -0.946 1.007 1.105
H 1.277 3.510 1.521
H 0.246 3.201 0.115
H 1.517 2.054 0.549
H -0.958 2.674 2.236
H 0.302 1.528 2.673
H -0.336 0.283 0.874

15
F[C@@H](S)CBr and NC=O, binding energy 9.8 kcal/mol
F -1.035 -1.189 -0.647
C -0.448 -1.659 0.529
S 1.291 -2.015 0.274
C -0.645 -0.640 1.620
Br -2.534 -0.310 1.939
H -0.936 -2.603 0.764
H 1.660 -0.724 0.218
H -0.189 0.307 1.350
H -0.233 -1.011 2.551
N 0.013 1.370 -1.829
C 0.984 1.894 -1.064
O 1.425 1.379 -0.051
H -0.409 0.491 -1.572
H -0.304 1.854 -2.646
H 1.363 2.855 -1.436

13
C[C@@H](N)Cl and C#N, binding energy 4.9 kcal/mol
C 0.824 1.203 0.016
C 1.049 -0.289 0.002
N 0.008 -0.968 -0.704
Cl 2.700 -0.617 -0.717
H 0.804 1.588 -1.003
H -0.128 1.423 0.496
H 1.621 1.704 0.557
H 1.124 -0.695 1.006
H -0.046 -0.630 -1.657
H 0.191 -1.962 -0.746
C -2.699 -0.264 0.901
N -3.597 0.084 1.537
H -1.851 -0.577 0.313